Relaxed molecules: calculated positions (Å); atoms in no particular order

atom	x (Å)	y (Å)	z (Å)
H1	-0.345	2.121	0.869
C2	-0.680	-2.075	-0.152
C3	0.842	1.401	-0.846
C4	0.190	2.426	-0.021
H5	-1.672	-2.406	-0.416
O6	1.838	-0.673	-0.402
H7	-1.355	0.050	-0.082
H8	0.530	-1.698	1.643
C9	0.807	-0.030	-0.409
H10	0.596	3.429	-0.024
C11	-0.491	-0.586	0.033
H12	-1.275	-1.495	1.901
C13	-0.446	-1.539	1.212
H14	1.710	1.670	-1.435
H15	0.142	-2.590	-0.626
O16	-0.390	1.999	-1.247

Bonds of each atom but hydrogen, with their lengths:
C2: H5 1.079, C11 1.512, C13 1.484, H15 1.080
C3: C4 1.468, C9 1.497, H14 1.083, O16 1.427
C4: H1 1.082, C3 1.468, H10 1.082, O16 1.422
O6: C9 1.215
C9: C3 1.497, O6 1.215, C11 1.480
C11: C2 1.512, H7 1.079, C9 1.480, C13 1.517
C13: C2 1.484, H8 1.079, C11 1.517, H12 1.079
O16: C3 1.427, C4 1.422

Double bond: O6=C9

SMILES: O=C(C1CC1)[C@@H]1CO1

Atoms in the order of the SMILES: O6, C9, C11, C13, C2, C3, C4, O16

---

atom	x (Å)	y (Å)	z (Å)
C1	-0.326	0.713	-0.832
N2	2.098	1.900	-3.043
C3	-1.176	-1.866	0.845
C4	-0.328	1.494	-2.145
H5	0.761	-0.928	1.144
C6	0.641	3.183	1.723
O7	0.405	1.447	0.165
C8	0.225	-1.441	0.343
H9	-1.131	-4.108	1.172
H10	-1.855	-2.022	0.005
H11	-0.173	-1.197	-1.744
C12	0.327	-0.648	-0.940
H13	1.622	-3.203	0.641
H14	1.068	2.456	2.409
H15	-0.217	-3.140	2.341
H16	1.372	-0.522	-1.234
O17	-1.359	2.818	0.430
H18	-1.670	-1.243	1.589
C19	0.615	-2.935	0.329
H20	1.463	3.666	1.199
C21	1.025	1.724	-2.653
C22	-0.237	2.494	0.724
H23	-0.824	2.453	-2.000
H24	0.416	-3.375	-0.649
H25	-1.360	0.622	-0.499
H26	-0.892	0.935	-2.892
H27	0.062	3.923	2.263
C28	-0.550	-3.199	1.306

Bonds of each atom but hydrogen, with their lengths:
C1: C4 1.528, O7 1.438, C12 1.513, H25 1.090
N2: C21 1.155
C3: C8 1.548, H10 1.091, H18 1.089, C28 1.543
C4: C1 1.528, C21 1.463, H23 1.089, H26 1.090
C6: H14 1.087, H20 1.088, C22 1.498, H27 1.084
O7: C1 1.438, C22 1.349
C8: C3 1.548, H5 1.092, C12 1.512, C19 1.544
C12: C1 1.513, C8 1.512, H11 1.094, H16 1.093
O17: C22 1.204
C19: C8 1.544, H13 1.088, H24 1.091, C28 1.543
C21: N2 1.155, C4 1.463
C22: C6 1.498, O7 1.349, O17 1.204
C28: C3 1.543, H9 1.087, H15 1.089, C19 1.543

Double bond: O17=C22
Triple bond: N2#C21

SMILES: CC(=O)O[C@@H](CC#N)CC1CCC1

Atoms in the order of the SMILES: C6, C22, O17, O7, C1, C4, C21, N2, C12, C8, C19, C28, C3